Calculated electron affinities of radicals (gas phase, 298.15 K, ±0.5 kcal/mol)

radical	anion	electron affinity (kcal/mol)
O=Cc1cnccc1[S]	O=Cc1cnccc1[S-]	73.6